**Reaction energies (calculated, isolated molecules, 298.15 K, from a machine-learned potential, ±3 kJ/mol)**

reaction	heat of reaction (kJ/mol)
O=C(O)C(C(=O)O)C(F)F = O=C(O)CC(F)F + O=C=O (carbon dioxide)	-52.6
O=C(O)C(C(=O)O)C(F)F + C (methane) = CC(C(=O)O)C(F)F + O=CO (formic acid)	11.5